## Bond dissociation enthalpy by substituent (computed, gas phase, 298.15 K, machine-learned potential, ±2 kJ/mol)

| substituent | molecule | product | bond dissociation enthalpy (kJ/mol) |
| --- | --- | --- | --- |
| 4-chlorophenyl | O=S(=O)(OCc1ccc(Cl)cc1)c1ccccc1 | O=S(=O)(OCc1ccc(Cl)cc1)c1[c]cccc1 + [H] | 479.9 |
| phenyl | O=S(=O)(OCc1ccccc1)c1ccccc1 | O=S(=O)(OCc1ccccc1)c1[c]cccc1 + [H] | 480.0 |
| cyclobutyl | O=S(=O)(OCC1CCC1)c1ccccc1 | O=S(=O)(OCC1CCC1)c1[c]cccc1 + [H] | 480.0 |
| methylthio | CSCOS(=O)(=O)c1ccccc1 | CSCOS(=O)(=O)c1[c]cccc1 + [H] | 480.6 |
| 2-oxopropyl | CC(=O)CCOS(=O)(=O)c1ccccc1 | CC(=O)CCOS(=O)(=O)c1[c]cccc1 + [H] | 481.5 |

| substituent | molecule | product | bond dissociation enthalpy (kJ/mol) |
| --- | --- | --- | --- |
| dimethylamino | CC(=O)CCCCCN(C)C | CC(=O)C[CH]CCCN(C)C + [H] | 410.9 |
| chloro | CC(=O)CCCCCCl | CC(=O)C[CH]CCCCl + [H] | 413.5 |
| methyl | CCCCCCC(C)=O | CCCC[CH]CC(C)=O + [H] | 415.8 |
| nitro | CC(=O)CCCCC[N+](=O)[O-] | CC(=O)C[CH]CCC[N+](=O)[O-] + [H] | 416.8 |
| fluoro | CC(=O)CCCCCF | CC(=O)C[CH]CCCF + [H] | 416.9 |

| substituent | molecule | product | bond dissociation enthalpy (kJ/mol) |
| --- | --- | --- | --- |
| hydroxy | N#CC1CCN(O)CC1 | N#CC1[CH]CN(O)CC1 + [H] | 424.9 |
| dimethylamino | CN(C)N1CCC(C#N)CC1 | CN(C)N1C[CH]C(C#N)CC1 + [H] | 425.8 |
| ethyl | CCN1CCC(C#N)CC1 | CCN1C[CH]C(C#N)CC1 + [H] | 425.9 |
| acetoxy | CC(=O)ON1CCC(C#N)CC1 | CC(=O)ON1C[CH]C(C#N)CC1 + [H] | 426.8 |
| ethynyl | C#CN1CCC(C#N)CC1 | C#CN1C[CH]C(C#N)CC1 + [H] | 427.1 |